# Enthalpies of isomers (computed, gas phase, 298.15 K)

## C10H16N4O2 (±1.1 kJ/mol)

| isomer | ΔH relative to the lowest isomer listed (kJ/mol) |
| --- | --- |
| CC(=O)N[C@@H]1[C@H](C)Cc2nnoc2[C@@H]1CN | 0 |
| CC(=O)N[C@H]1[C@H](C)Cc2nnoc2[C@@H]1CN | 2 |
| CC(=O)N[C@@H]1[C@H](C)Cc2nnoc2[C@H]1CN | 4 |
| CC(=O)N[C@@H]1[C@@H](C)Cc2nnoc2[C@@H]1CN | 8 |

## C11H11FO2 (±1 kJ/mol)

| isomer | ΔH relative to the lowest isomer listed (kJ/mol) |
| --- | --- |
| O=C1OC[C@@H](c2ccccc2)[C@@H]1CF | 0 |
| O=C1OC[C@@H](c2ccccc2)[C@H]1CF | 2 |

## C7H12S (±0.8 kJ/mol)

| isomer | ΔH relative to the lowest isomer listed (kJ/mol) |
| --- | --- |
| C=CC/C=C/CSC | 0 |
| C=CC/C=C\CSC | 5 |

## C6H12N4O2 (±2 kJ/mol)

| isomer | ΔH relative to the lowest isomer listed (kJ/mol) |
| --- | --- |
| NC(=O)N1CCN(C(N)=O)CC1 | 0 |
| CC(C)(C)N(CO)c1nnno1 | 321 |
| CCCCOc1nc(NN)no1 | 326 |
| CCn1nnnc1OCCOC | 342 |